Proton affinities of CC(S)CC=O (calculated, isolated molecules, 298.15 K, from a machine-learned potential, ±0.4 kcal/mol)

| ion formed | atom | proton affinity (kcal/mol) |
| --- | --- | --- |
| CC(S)CC=[OH+] | O | 195.3 |
| CC([SH2+])CC=O | S | 194.3 |